**Conformers, computed (isolated molecules, atoms numbered as in the SMILES, hydrogens last, ±0.4 kJ/mol)**

CN(C)CSC(=O)Cc1ccc(Cl)cc1

conformer	shape	energy above the lowest (kJ/mol)
1	C1-N2-C4-S5 65°; N2-C4-S5-C6 -96°; C4-S5-C6-O7 -9°; S5-C6-C8-C9 -92°; C6-C8-C9-C10 -74°	0.00
2	C1-N2-C4-S5 64°; N2-C4-S5-C6 -95°; C4-S5-C6-O7 -10°; S5-C6-C8-C9 -91°; C6-C8-C9-C10 100°	0.01
3	C1-N2-C4-S5 64°; N2-C4-S5-C6 101°; C4-S5-C6-O7 -2°; S5-C6-C8-C9 -89°; C6-C8-C9-C10 -73°	2.95
4	C1-N2-C4-S5 66°; N2-C4-S5-C6 -172°; C4-S5-C6-O7 -3°; S5-C6-C8-C9 -97°; C6-C8-C9-C10 -71°	12.28
5	C1-N2-C4-S5 -65°; N2-C4-S5-C6 174°; C4-S5-C6-O7 -2°; S5-C6-C8-C9 -96°; C6-C8-C9-C10 105°	12.44

O=S(=O)(Nc1nccs1)[C@H]1CCN[C@@]1(O)SCCO

conformer	shape	energy above the lowest (kJ/mol)
1	O1-S2-N4-C5 179°; S2-N4-C5-N6 152°; O1-S2-C10-C11 -70°; N13-C14-O15-H29 29°; N13-C14-S16-C17 -73°	0.00
2	O1-S2-N4-C5 -36°; S2-N4-C5-N6 -47°; O1-S2-C10-C11 165°; N13-C14-O15-H29 39°; N13-C14-S16-C17 -154°; hydrogen bond O19-H···O1 1.99 Å	0.20
3	O1-S2-N4-C5 -32°; S2-N4-C5-N6 -57°; O1-S2-C10-C11 -174°; N13-C14-O15-H29 55°; N13-C14-S16-C17 -94°; hydrogen bond O15-H···O19 1.94 Å; hydrogen bond O19-H···N13 1.94 Å	5.25
4	O1-S2-N4-C5 -55°; S2-N4-C5-N6 -142°; O1-S2-C10-C11 167°; N13-C14-O15-H29 53°; N13-C14-S16-C17 -179°	5.37
5	O1-S2-N4-C5 -33°; S2-N4-C5-N6 -23°; O1-S2-C10-C11 -180°; N13-C14-O15-H29 70°; N13-C14-S16-C17 -167°; hydrogen bond O19-H···N6 2.01 Å	9.38

CC(C)[C@H]1CCc2ccc(OCc3ccc4ncccc4c3)cc21

conformer	shape	energy above the lowest (kJ/mol)
1	C1-C2-C4-C5 -63°; C9-C10-O11-C12 171°; C10-O11-C12-C13 -63°; O11-C12-C13-C14 -37°	0.00
2	C1-C2-C4-C5 62°; C9-C10-O11-C12 179°; C10-O11-C12-C13 -68°; O11-C12-C13-C14 156°	0.04
3	C1-C2-C4-C5 70°; C9-C10-O11-C12 176°; C10-O11-C12-C13 -65°; O11-C12-C13-C14 -34°	2.09
4	C1-C2-C4-C5 72°; C9-C10-O11-C12 0°; C10-O11-C12-C13 -178°; O11-C12-C13-C14 -168°	8.10

O=C=C(F)CB(O)O

conformer	shape	energy above the lowest (kJ/mol)
1	C2-C3-C5-B6 127°; C3-C5-B6-O7 18°; C5-B6-O7-H11 2°; C5-B6-O8-H12 -178°	0.00
2	C2-C3-C5-B6 123°; C3-C5-B6-O7 -12°; C5-B6-O7-H11 4°; C5-B6-O8-H12 179°	1.38
3	C2-C3-C5-B6 -122°; C3-C5-B6-O7 -115°; C5-B6-O7-H11 3°; C5-B6-O8-H12 -179°	9.16
4	C2-C3-C5-B6 120°; C3-C5-B6-O7 150°; C5-B6-O7-H11 177°; C5-B6-O8-H12 -179°	17.20

12
O=C=C(F)CB(O)O conformer 1, 0.00 kJ/mol
O 2.89 -1.26 1.66
C 1.84 -0.80 1.43
C 0.66 -0.27 1.13
F -0.39 -0.65 1.92
C 0.37 0.67 0.03
B -0.82 0.22 -0.93
O -1.75 -0.70 -0.60
O -0.90 0.83 -2.14
H 1.27 0.80 -0.58
H 0.14 1.66 0.43
H -1.65 -1.05 0.29
H -1.66 0.54 -2.64

12
O=C=C(F)CB(O)O conformer 2, 1.38 kJ/mol
O 1.80 -0.15 3.00
C 1.23 -0.46 2.04
C 0.57 -0.78 0.94
F 1.04 -1.84 0.22
C -0.65 -0.10 0.43
B -0.52 0.46 -1.05
O 0.66 0.57 -1.72
O -1.65 0.89 -1.65
H -0.89 0.74 1.08
H -1.51 -0.78 0.49
H 1.41 0.21 -1.24
H -1.49 1.24 -2.53

12
O=C=C(F)CB(O)O conformer 3, 9.16 kJ/mol
O 1.70 -3.05 0.66
C 1.15 -2.17 0.12
C 0.56 -1.15 -0.47
F -0.29 -1.43 -1.49
C 0.70 0.28 -0.09
B -0.71 0.93 0.26
O -1.29 1.92 -0.48
O -1.36 0.47 1.36
H 1.22 0.82 -0.89
H 1.33 0.34 0.80
H -0.79 2.16 -1.26
H -2.21 0.90 1.48

12
O=C=C(F)CB(O)O conformer 4, 17.20 kJ/mol
O -0.11 -3.53 0.70
C 0.09 -2.52 0.14
C 0.27 -1.36 -0.47
F 1.43 -1.20 -1.16
C -0.66 -0.21 -0.45
B -0.02 1.11 0.15
O -0.50 2.30 -0.32
O 0.93 0.99 1.12
H -1.52 -0.47 0.18
H -1.06 -0.02 -1.44
H -0.13 3.08 0.09
H 1.28 1.81 1.47

OC(O)(CC(F)(F)F)c1ccc(Cl)cc1

conformer	shape	energy above the lowest (kJ/mol)
1	H16-O1-C2-O3 62°; O1-C2-O3-H17 60°; O1-C2-C4-C5 68°; C2-C4-C5-F6 -47°; O1-C2-C9-C10 -162°	0.00
2	H16-O1-C2-O3 66°; O1-C2-O3-H17 64°; O1-C2-C4-C5 -166°; C2-C4-C5-F6 -171°; O1-C2-C9-C10 -43°	3.43
3	H16-O1-C2-O3 65°; O1-C2-O3-H17 52°; O1-C2-C4-C5 71°; C2-C4-C5-F6 70°; O1-C2-C9-C10 -27°	7.04
4	H16-O1-C2-O3 76°; O1-C2-O3-H17 -75°; O1-C2-C4-C5 63°; C2-C4-C5-F6 60°; O1-C2-C9-C10 32°	10.53

Nc1nccc2ccc3c(c12)[C@H](/N=C/[C@H]1CCCCS1)C[C@H]3C=O

conformer	shape	energy above the lowest (kJ/mol)
1	H25-N1-C2-N3 -11°; C10-C12-N13-C14 -104°; N13-C14-C15-C16 -121°; C21-C22-C23-O24 -129°; C14 on C15 equatorial; hydrogen bond N1-H···N13 1.99 Å	0.00
2	H25-N1-C2-N3 -144°; C10-C12-N13-C14 -14°; N13-C14-C15-C16 121°; C21-C22-C23-O24 -132°; C14 on C15 equatorial; hydrogen bond N1-H···N13 2.26 Å	0.89
3	H25-N1-C2-N3 -146°; C10-C12-N13-C14 -27°; N13-C14-C15-C16 -8°; C21-C22-C23-O24 -5°; C14 on C15 equatorial; hydrogen bond N1-H···N13 2.17 Å	6.22
4	H25-N1-C2-N3 -141°; C10-C12-N13-C14 159°; N13-C14-C15-C16 -10°; C21-C22-C23-O24 -3°; C14 on C15 equatorial; hydrogen bond N1-H···N13 1.96 Å	10.31
5	H25-N1-C2-N3 -11°; C10-C12-N13-C14 -179°; N13-C14-C15-C16 122°; C21-C22-C23-O24 -135°; C14 on C15 equatorial; hydrogen bond N1-H···N13 1.90 Å	15.51